Calculated positions (Å) and forces (eV/Å, ±0.009), distorted molecules. Atoms in the order of the SMILES, hydrogens last

## COC(=O)C(=O)CCC(=O)F

Energy above the relaxed shape: 1.373 eV

{"atoms": ["C", "O", "C", "O", "C", "O", "C", "C", "C", "O", "F", "H", "H", "H", "H", "H", "H", "H"],
 "positions": [[-2.339, -1.824, 2.084], [-1.418, -0.778, 1.746], [-1.131, -0.7, 0.458], [-1.58, -1.408, -0.409], [-0.14, 0.428, 0.148], [0.182, 1.229, 0.988], [0.346, 0.464, -1.278], [1.457, 1.478, -1.456], [2.729, 0.932, -0.675], [2.923, 0.032, -0.19], [3.644, 2.017, -0.809], [-3.291, -1.659, 1.586], [-2.452, -1.774, 3.16], [-1.938, -2.786, 1.78], [0.66, -0.538, -1.565], [-0.509, 0.706, -1.913], [1.173, 2.459, -1.078], [1.714, 1.601, -2.509]],
 "forces": [[-0.03, 0.008, 0.007], [0.02, 0.014, 0.025], [-0.043, -0.03, -0.044], [0.018, 0.007, 0.03], [-0.059, 0.015, -0.036], [0.026, -0.034, 0.025], [-0.121, 0.157, -0.086], [0.758, -1.016, 0.726], [-5.1, 18.848, -10.57], [4.029, -16.772, 9.207], [0.166, -0.834, 0.434], [0.0, 0.004, -0.004], [0.003, 0.004, 0.002], [0.011, -0.026, -0.005], [-0.033, -0.029, -0.026], [-0.044, -0.069, 0.014], [0.233, -0.133, 0.169], [0.169, -0.112, 0.134]]}

## CC(=O)NCSSC[Si](C)(C)C

Energy above the relaxed shape: 4.432 eV

{"atoms": ["C", "C", "O", "N", "C", "S", "S", "C", "Si", "C", "C", "C", "H", "H", "H", "H", "H", "H", "H", "H", "H", "H", "H", "H", "H", "H", "H", "H", "H"],
 "positions": [[-0.844, -1.372, 3.717], [-0.718, -0.22, 2.8], [0.236, -0.146, 1.959], [-1.783, 0.665, 2.877], [-1.754, 1.867, 1.783], [-2.678, 1.592, 0.522], [-1.31, 1.546, -0.971], [-0.685, -0.147, -1.111], [1.079, -0.22, -1.911], [2.289, 0.537, -0.95], [0.856, 0.719, -3.65], [1.323, -1.931, -2.193], [-0.78, -2.297, 3.139], [-1.756, -1.461, 4.318], [0.006, -1.355, 4.369], [-2.586, 0.508, 3.568], [-2.235, 2.686, 2.53], [-0.776, 1.978, 1.755], [-0.654, -0.403, -0.008], [-1.526, -0.825, -1.55], [2.15, 0.355, 0.053], [3.233, 0.627, -1.268], [1.893, 1.681, -0.862], [1.684, 0.655, -4.125], [-0.003, 0.044, -4.289], [0.496, 1.782, -3.504], [0.711, -2.572, -2.759], [2.439, -2.171, -2.688], [1.447, -2.444, -1.188]],
 "forces": [[-0.002, -1.212, 0.311], [-0.199, 0.656, -1.807], [-2.474, 0.349, 2.213], [0.541, 0.172, -0.728], [-2.896, 0.398, 10.23], [-3.144, -0.943, -5.179], [0.196, 0.351, -1.088], [-1.369, -0.963, 1.393], [-4.257, 1.509, -3.398], [-2.663, 4.912, 1.475], [-7.81, -1.452, 3.415], [4.812, -3.629, 0.343], [0.121, 0.187, -0.047], [0.157, 0.485, -0.198], [0.438, -0.128, 0.47], [1.883, 0.361, -1.696], [1.16, -1.292, -1.977], [4.394, 0.973, -1.021], [0.494, -0.258, -1.2], [1.712, 1.117, 0.319], [0.352, -1.184, 2.464], [3.542, -0.045, -1.023], [0.812, -2.159, -0.67], [5.601, -0.11, -3.517], [2.258, 2.06, 1.725], [0.374, -1.27, -0.356], [-1.213, -0.294, -0.742], [-2.596, 0.884, 1.166], [-0.223, 0.523, -0.878]]}

## O[C@@H](C[C@@H]1CO1)Oc1ccccc1

Energy above the relaxed shape: 0.381 eV

{"atoms": ["O", "C", "C", "C", "C", "O", "O", "C", "C", "C", "C", "C", "C", "H", "H", "H", "H", "H", "H", "H", "H", "H", "H", "H", "H"],
 "positions": [[1.915, -0.316, -0.791], [1.257, 0.601, 0.02], [1.51, 2.044, -0.391], [1.154, 2.417, -1.807], [0.044, 1.858, -2.575], [1.399, 1.436, -2.833], [-0.151, 0.415, 0.031], [-0.64, -0.67, 0.711], [0.036, -1.732, 1.171], [-0.468, -2.777, 1.847], [-1.834, -2.771, 2.095], [-2.605, -1.705, 1.639], [-2.013, -0.656, 0.953], [1.826, -0.003, -1.703], [1.627, 0.438, 1.035], [0.968, 2.702, 0.289], [2.575, 2.231, -0.248], [1.49, 3.407, -2.094], [-0.387, 2.447, -3.373], [-0.583, 1.105, -2.123], [1.194, -1.776, 0.926], [0.139, -3.604, 2.185], [-2.294, -3.587, 2.633], [-3.669, -1.686, 1.824], [-2.594, 0.185, 0.603]],
 "forces": [[0.002, 0.009, 0.002], [0.054, -0.015, 0.029], [0.027, -0.01, 0.01], [0.004, 0.004, 0.003], [0.013, -0.013, 0.002], [-0.01, 0.006, -0.001], [0.144, -0.23, 0.067], [-2.107, 1.407, -0.339], [6.697, -0.145, -1.344], [-1.771, -1.258, 1.062], [-0.246, -0.294, 0.202], [0.005, -0.011, 0.007], [-0.283, 0.289, -0.113], [-0.003, -0.001, -0.018], [0.003, 0.003, -0.015], [-0.003, 0.008, -0.001], [-0.018, -0.003, -0.003], [-0.002, 0.003, 0.001], [-0.008, 0.005, -0.006], [0.0, 0.003, -0.006], [-2.49, 0.13, 0.529], [0.11, 0.129, -0.093], [-0.066, -0.006, 0.011], [0.007, -0.003, 0.002], [-0.058, -0.01, 0.011]]}

## FC(F)(F)OCSC[C@@H]1CO1

Energy above the relaxed shape: 1.113 eV

{"atoms": ["F", "C", "F", "F", "O", "C", "S", "C", "C", "C", "O", "H", "H", "H", "H", "H", "H", "H"],
 "positions": [[-0.456, 2.437, -0.92], [0.738, 2.21, -1.405], [0.602, 2.424, -2.809], [1.568, 3.161, -1.129], [1.167, 1.009, -1.264], [1.527, 0.681, -0.003], [1.706, -1.159, 0.183], [0.097, -1.697, -0.057], [-0.737, -1.475, 1.158], [-2.137, -1.109, 1.01], [-1.257, -0.068, 1.363], [2.413, 1.154, 0.322], [0.705, 1.01, 0.714], [-0.358, -1.231, -1.019], [0.232, -2.728, -0.268], [-0.392, -2.013, 2.084], [-2.636, -1.072, 0.058], [-2.843, -1.413, 1.813]],
 "forces": [[-0.275, 0.203, 0.978], [-1.39, 2.065, -5.614], [-0.335, -0.953, 1.448], [1.005, 0.985, 2.034], [0.447, -1.548, -1.805], [-1.858, -1.733, 3.851], [2.606, 2.009, -0.151], [-2.021, 1.492, -1.555], [-0.778, 0.278, 0.611], [-1.358, -0.816, 1.398], [1.027, -1.201, -0.265], [1.3, 0.22, 0.105], [0.938, -0.546, -0.751], [0.583, -0.665, 1.683], [-0.244, -1.168, -0.064], [-0.427, 0.907, -0.943], [0.233, 0.193, -0.502], [0.546, 0.275, -0.461]]}

## NC(=O)NC(=S)NBr

Energy above the relaxed shape: 0.748 eV

{"atoms": ["N", "C", "O", "N", "C", "S", "N", "Br", "H", "H", "H", "H"],
 "positions": [[-0.438, -0.06, 2.04], [-0.806, 0.724, 1.027], [-1.653, 1.579, 1.018], [-0.295, 0.428, -0.303], [0.574, -0.545, -0.602], [1.413, -1.563, 0.211], [1.07, -0.32, -1.94], [-0.095, 0.479, -3.295], [0.275, -0.77, 1.908], [-0.863, 0.109, 2.908], [-0.637, 1.062, -0.919], [1.512, -1.108, -2.304]],
 "forces": [[0.818, -0.199, -0.811], [-0.777, -0.578, -2.025], [-0.258, 0.824, 0.839], [0.789, -2.635, 5.116], [-0.547, 4.055, -4.747], [1.875, -3.126, 2.405], [-1.597, 1.583, 0.764], [0.651, -0.627, 0.69], [-0.175, 0.178, 0.134], [-0.431, 0.209, 0.984], [-0.975, 1.913, -2.452], [0.627, -1.597, -0.897]]}

## C=C(CO/C=C/OC)OC

Energy above the relaxed shape: 0.309 eV

{"atoms": ["C", "C", "C", "O", "C", "C", "O", "C", "O", "C", "H", "H", "H", "H", "H", "H", "H", "H", "H", "H", "H", "H"],
 "positions": [[1.519, 1.297, -0.085], [0.896, 0.821, -1.165], [0.568, -0.629, -1.394], [0.819, -1.444, -0.27], [-0.189, -1.4, 0.668], [-0.525, -2.532, 1.291], [-1.428, -2.674, 2.292], [-2.03, -1.463, 2.592], [0.471, 1.538, -2.236], [0.745, 2.926, -2.205], [1.814, 0.601, 0.683], [1.753, 2.34, 0.044], [1.192, -1.01, -2.202], [-0.476, -0.71, -1.709], [-0.615, -0.429, 0.874], [-0.048, -3.466, 1.034], [-2.774, -1.762, 3.475], [-1.387, -0.739, 3.026], [-2.664, -1.079, 1.835], [0.35, 3.334, -3.128], [0.255, 3.398, -1.352], [1.82, 3.107, -2.148]],
 "forces": [[-0.002, -0.025, 0.016], [0.006, 0.019, 0.013], [-0.011, 0.007, -0.019], [0.006, -0.013, 0.012], [0.024, -0.059, -0.021], [0.366, -0.419, -0.279], [0.639, 0.104, -0.696], [-3.202, -1.57, 3.914], [-0.009, -0.006, 0.004], [-0.003, 0.003, 0.017], [0.0, 0.009, -0.017], [-0.005, 0.003, -0.003], [-0.003, 0.002, 0.009], [0.013, -0.002, -0.002], [0.024, 0.012, -0.027], [0.031, 0.01, -0.039], [1.415, 0.803, -1.75], [0.922, 0.705, -0.017], [-0.217, 0.418, -1.095], [0.0, 0.003, -0.01], [0.007, -0.006, -0.01], [-0.001, 0.0, 0.001]]}

## C=C[C@@H](C=O)OC/C=C/CC(C)=O

Energy above the relaxed shape: 2.184 eV

{"atoms": ["C", "C", "C", "C", "O", "O", "C", "C", "C", "C", "C", "C", "O", "H", "H", "H", "H", "H", "H", "H", "H", "H", "H", "H", "H", "H", "H"],
 "positions": [[-3.929, 0.565, -1.563], [-3.196, 0.838, -0.43], [-1.999, -0.074, -0.182], [-0.782, 0.784, -0.611], [-0.199, 0.613, -1.563], [-1.982, -0.398, 1.212], [-0.95, -1.232, 1.675], [0.351, -0.781, 1.749], [1.347, -1.035, 0.824], [2.726, -0.395, 1.006], [2.712, 0.736, -0.037], [3.023, 0.504, -1.449], [2.357, 1.929, 0.341], [-4.761, 1.293, -1.695], [-3.852, -0.238, -2.156], [-3.399, 1.579, 0.259], [-2.004, -0.971, -0.783], [-0.468, 1.589, 0.115], [-1.013, -2.228, 0.896], [-1.349, -1.689, 2.591], [0.494, -0.072, 2.602], [1.177, -1.812, 0.093], [2.894, 0.009, 1.905], [3.523, -1.128, 0.692], [4.092, 0.242, -1.513], [2.888, 1.363, -2.111], [2.4, -0.365, -1.802]],
 "forces": [[-0.902, 4.987, 4.478], [0.228, -3.983, -3.425], [0.193, 1.434, 1.205], [-3.221, 1.003, 6.928], [3.783, -1.207, -6.789], [-0.262, 1.334, -0.139], [-4.556, -6.011, -2.819], [4.718, 2.306, -0.441], [-0.798, 0.363, 3.244], [-0.514, -2.006, -5.542], [-1.512, 5.321, 2.242], [0.283, -1.327, -1.072], [1.314, -4.508, -1.057], [0.54, -0.882, -0.435], [0.631, -2.625, -2.022], [-0.351, 1.566, 1.051], [-0.139, -0.33, -0.293], [-0.483, -0.259, -0.091], [0.485, 2.17, 1.73], [0.283, 0.524, 0.017], [0.486, -0.413, -0.929], [0.025, 0.207, -0.363], [0.413, 1.308, 3.402], [-0.707, 0.652, 0.561], [-0.333, -0.289, -0.055], [-0.357, -0.1, 0.514], [0.755, 0.768, 0.103]]}

## O=C(O)NO

Energy above the relaxed shape: 0.111 eV

{"atoms": ["O", "C", "O", "N", "O", "H", "H", "H"],
 "positions": [[1.069, 0.755, 0.651], [0.443, 0.09, -0.176], [1.036, -0.628, -1.157], [-0.913, 0.001, -0.228], [-1.525, 0.466, 1.021], [1.98, -0.515, -1.141], [-1.299, -0.915, -0.428], [-0.753, 0.868, 1.467]],
 "forces": [[-1.133, -0.755, -1.099], [2.094, 0.39, 0.818], [-1.392, -0.068, -0.043], [-0.843, 0.353, 1.325], [0.773, -0.336, -1.171], [0.503, 0.347, 0.363], [0.158, 0.182, -0.046], [-0.161, -0.115, -0.148]]}